Conformers (calculated, isolated molecules, atoms numbered as in the SMILES, hydrogens last, ±0.1 kcal/mol)

C[Si](C)(C)/N=C/C=C/c1cccs1:

conformer: shape, energy above the lowest (kcal/mol)
- 1: C1-Si2-N5-C6 179°; N5-C6-C7-C8 -180°; C7-C8-C9-C10 -179°, 0.00
- 2: C1-Si2-N5-C6 -180°; N5-C6-C7-C8 180°; C7-C8-C9-C10 0°, 0.94
- 3: C1-Si2-N5-C6 -123°; N5-C6-C7-C8 -3°; C7-C8-C9-C10 -6°, 1.72
- 4: C1-Si2-N5-C6 179°; N5-C6-C7-C8 1°; C7-C8-C9-C10 -180°, 1.89
- 5: C1-Si2-N5-C6 180°; N5-C6-C7-C8 0°; C7-C8-C9-C10 0°, 3.10

Cc1ccc(/C=C\C=N/C(C)(C)C)cc1:

- 1: C4-C5-C6-C7 147°; C6-C7-C8-N9 162°; C8-N9-C10-C11 -53°, 0.00
- 2: C4-C5-C6-C7 -36°; C6-C7-C8-N9 166°; C8-N9-C10-C11 72°, 0.02
- 3: C4-C5-C6-C7 -33°; C6-C7-C8-N9 159°; C8-N9-C10-C11 -170°, 0.03
- 4: C4-C5-C6-C7 147°; C6-C7-C8-N9 160°; C8-N9-C10-C11 -3°, 1.77

Cc1ccc(/C=C/C=N/C=O)cc1:

- 1: C4-C5-C6-C7 175°; C6-C7-C8-N9 -179°; C8-N9-C10-O11 42°, 0.00
- 2: C4-C5-C6-C7 179°; C6-C7-C8-N9 -1°; C8-N9-C10-O11 -179°, 3.11

Cc1ccc(/C=C\C=N/C=O)cc1:

- 1: C4-C5-C6-C7 40°; C6-C7-C8-N9 -174°; C8-N9-C10-O11 67°, 0.00
- 2: C4-C5-C6-C7 -143°; C6-C7-C8-N9 -170°; C8-N9-C10-O11 -73°, 0.04
- 3: C4-C5-C6-C7 -40°; C6-C7-C8-N9 171°; C8-N9-C10-O11 73°, 0.08

Cc1ccc(/C=C/C=N\CO)cc1:

- 1: C4-C5-C6-C7 1°; C6-C7-C8-N9 179°; C8-N9-C10-O11 -175°; N9-C10-O11-H24 -7°, 0.00
- 2: C4-C5-C6-C7 174°; C6-C7-C8-N9 178°; C8-N9-C10-O11 66°; N9-C10-O11-H24 58°, 1.15
- 3: C4-C5-C6-C7 -167°; C6-C7-C8-N9 31°; C8-N9-C10-O11 153°; N9-C10-O11-H24 30°, 3.20
- 4: C4-C5-C6-C7 173°; C6-C7-C8-N9 -38°; C8-N9-C10-O11 90°; N9-C10-O11-H24 54°, 3.89

Cc1ccc(/C=C\C=N/CO)cc1:

- 1: C4-C5-C6-C7 144°; C6-C7-C8-N9 168°; C8-N9-C10-O11 -176°; N9-C10-O11-H24 -1°, 0.00
- 2: C4-C5-C6-C7 145°; C6-C7-C8-N9 164°; C8-N9-C10-O11 77°; N9-C10-O11-H24 56°, 1.26
- 3: C4-C5-C6-C7 38°; C6-C7-C8-N9 53°; C8-N9-C10-O11 145°; N9-C10-O11-H24 39°, 1.84
- 4: C4-C5-C6-C7 -91°; C6-C7-C8-N9 180°; C8-N9-C10-O11 -179°; N9-C10-O11-H24 -2°, 2.06